# Calculated proton affinities (gas phase, 298.15 K, ±1.7 kJ/mol)

## CC(N)C=O

ion formed	atom	proton affinity (kJ/mol)
CC([NH3+])C=O	N	900.6

## CC(S)C=O

ion formed	atom	proton affinity (kJ/mol)
CC([SH2+])C=O	S	776.3

## CC([SiH3])C=O

ion formed	atom	proton affinity (kJ/mol)
CC([SiH3])C=[OH+]	O	823.0

## CCC(C=O)CC(=O)O

ion formed	atom	proton affinity (kJ/mol)
CCC(C=O)CC(O)=[OH+]	O	861.0